Bonds broken and formed (calculated, isolated molecules, 298.15 K, bond dissociation enthalpies in kJ/mol, ±2 kJ/mol)

CC(=O)CP(=O)(O)O + CCl -> CCC(=O)CP(=O)(O)O + Cl
Broken: C-H in CC(=O)CP(=O)(O)O 403.5, C-Cl in CCl 349.7
Formed: C-C in CCC(=O)CP(=O)(O)O 355.7, H-Cl in Cl 431.1
ΔH = 753.2 - 786.8 = -33.6 kJ/mol